# Computed proton affinities (gas phase, 298.15 K, from a machine-learned potential, ±0.5 kcal/mol)

## CSC1CCCCC1Cl

{"ion_formed": "C[SH+]C1CCCCC1Cl", "atom": "S", "proton_affinity_kcal_per_mol": 205.4}

## CSC1CCCCC1N

{"ion_formed": "CSC1CCCCC1[NH3+]", "atom": "N", "proton_affinity_kcal_per_mol": 227.0}

## CSC1CCCCC1NC(C)=O

{"ion_formed": "CSC1CCCCC1NC(C)=[OH+]", "atom": "O", "proton_affinity_kcal_per_mol": 222.7}

## CSC1CCCCC1O

{"ion_formed": "C[SH+]C1CCCCC1O", "atom": "S", "proton_affinity_kcal_per_mol": 208.6}
{"ion_formed": "CSC1CCCCC1[OH2+]", "atom": "O", "proton_affinity_kcal_per_mol": 200.7}

## CSC1CCCCC1OC(C)=O

{"ion_formed": "CSC1CCCCC1OC(C)=[OH+]", "atom": "O", "proton_affinity_kcal_per_mol": 209.4}
{"ion_formed": "C[SH+]C1CCCCC1OC(C)=O", "atom": "S", "proton_affinity_kcal_per_mol": 208.8}
{"ion_formed": "CSC1CCCCC1[OH+]C(C)=O", "atom": "O", "proton_affinity_kcal_per_mol": 194.2}

## CSC1CCCCC1S

{"ion_formed": "C[SH+]C1CCCCC1S", "atom": "S", "proton_affinity_kcal_per_mol": 208.5}

## CSC1CCCCC1[N+](=O)[O-]

{"ion_formed": "C[SH+]C1CCCCC1[N+](=O)[O-]", "atom": "S", "proton_affinity_kcal_per_mol": 201.0}